**Reaction thermochemistry (computed, isolated molecules, 298.15 K, ±0.7 kcal/mol)**

reaction: type | ΔH (kcal/mol)
C#CC(O)=CC(=O)CC(C)(C)C + ClCl → C#CC(O)=CC(=O)CC(C)(C)CCl + Cl: chlorination of a saturated carbon | -29.1
C#CC(O)=CC(=O)CC(C)(C)C + Br → C#CC(O)(Br)CC(=O)CC(C)(C)C: addition of hydrogen bromide to the C=C bond | -3.0